Isomers, calculated (isolated molecules, 298.15 K, ±0.18 kcal/mol):

**C4H8N2O2**

isomer: enthalpy above the lowest of these (kcal/mol)
NC/C=C\C[N+](=O)[O-]: 1.2
NC/C=C/C[N+](=O)[O-]: 0.0

**C6H10N2**

C#CC[C@@H]1N[C@@H]1CN: 1.0
C#CC[C@@H]1N[C@H]1CN: 0.0